Calculated conformers (isolated molecules, atoms numbered as in the SMILES, hydrogens last, ±0.4 kJ/mol)

**O=C(Oc1cnn[nH]1)[C@@H]1CC[C@H](OC(F)(F)F)CCO1**

conformer: shape | ΔE (kJ/mol)
1: O1-C2-O3-C4 0°; C2-O3-C4-C5 180°; O1-C2-C9-C10 -73°; C11-C12-O13-C14 129°; C12-O13-C14-F15 178°; hydrogen bond N8-H···O1 2.10 Å | 0.00
2: O1-C2-O3-C4 -2°; C2-O3-C4-C5 3°; O1-C2-C9-C10 111°; C11-C12-O13-C14 72°; C12-O13-C14-F15 167° | 5.89
3: O1-C2-O3-C4 3°; C2-O3-C4-C5 176°; O1-C2-C9-C10 -4°; C11-C12-O13-C14 168°; C12-O13-C14-F15 -163°; hydrogen bond N8-H···O1 2.11 Å | 12.55
4: O1-C2-O3-C4 2°; C2-O3-C4-C5 175°; O1-C2-C9-C10 -19°; C11-C12-O13-C14 130°; C12-O13-C14-F15 -61°; hydrogen bond N8-H···O1 2.11 Å | 12.70
5: O1-C2-O3-C4 -1°; C2-O3-C4-C5 180°; O1-C2-C9-C10 -92°; C11-C12-O13-C14 104°; C12-O13-C14-F15 63°; hydrogen bond N8-H···O1 2.11 Å | 12.82

**O=C(CC(F)(F)F)[C@@H](O)OC(F)(F)F**

1: O1-C2-C3-C4 95°; C2-C3-C4-F5 60°; O1-C2-C8-O9 -11°; C2-C8-O9-H18 22°; C2-C8-O10-C11 146°; hydrogen bond O9-H···O1 2.09 Å | 0.00
2: O1-C2-C3-C4 98°; C2-C3-C4-F5 -58°; O1-C2-C8-O9 -10°; C2-C8-O9-H18 21°; C2-C8-O10-C11 146°; hydrogen bond O9-H···O1 2.08 Å | 0.03
3: O1-C2-C3-C4 12°; C2-C3-C4-F5 177°; O1-C2-C8-O9 -4°; C2-C8-O9-H18 17°; C2-C8-O10-C11 148°; hydrogen bond O9-H···O1 2.06 Å | 1.73
4: O1-C2-C3-C4 116°; C2-C3-C4-F5 67°; O1-C2-C8-O9 6°; C2-C8-O9-H18 7°; C2-C8-O10-C11 -74°; hydrogen bond O9-H···O1 2.02 Å | 8.23